Computed conformers (isolated molecules, atoms numbered as in the SMILES, hydrogens last, machine-learned potential, ±0.4 kJ/mol):

C/C=N\CCC#N:

conformer: shape | relative energy (kJ/mol)
- 1: C2-N3-C4-C5 111°; N3-C4-C5-C6 -68° | 0.00
- 2: C2-N3-C4-C5 -106°; N3-C4-C5-C6 68° | 0.01
- 3: C2-N3-C4-C5 180°; N3-C4-C5-C6 -179° | 0.62
- 4: C2-N3-C4-C5 -180°; N3-C4-C5-C6 180° | 1.05

O=Cc1c(Oc2ccc3c[nH]nc3n2)ccnc1CO:

- 1: O1-C2-C3-C4 179°; C3-C4-O5-C6 -90°; C4-O5-C6-C7 -178°; N17-C18-C19-O20 2°; C18-C19-O20-H30 -2°; hydrogen bond O20-H···N17 1.95 Å | 0.00
- 2: O1-C2-C3-C4 -179°; C3-C4-O5-C6 -116°; C4-O5-C6-C7 -171°; N17-C18-C19-O20 1°; C18-C19-O20-H30 -2°; hydrogen bond O20-H···N17 1.95 Å | 0.20
- 3: O1-C2-C3-C4 -5°; C3-C4-O5-C6 -67°; C4-O5-C6-C7 169°; N17-C18-C19-O20 1°; C18-C19-O20-H30 -2°; hydrogen bond O20-H···N17 1.93 Å | 4.79
- 4: O1-C2-C3-C4 171°; C3-C4-O5-C6 -113°; C4-O5-C6-C7 -176°; N17-C18-C19-O20 -112°; C18-C19-O20-H30 -78°; hydrogen bond O20-H···O1 1.96 Å | 5.84
- 5: O1-C2-C3-C4 178°; C3-C4-O5-C6 -170°; C4-O5-C6-C7 81°; N17-C18-C19-O20 0°; C18-C19-O20-H30 0°; hydrogen bond O20-H···N17 1.94 Å | 10.51

C#Cc1ccc(NC(C)=O)nn1:

- 1: C5-C6-N7-C8 2°; C6-N7-C8-C9 178° | 0.00
- 2: C5-C6-N7-C8 180°; C6-N7-C8-C9 0° | 19.86
- 3: C5-C6-N7-C8 0°; C6-N7-C8-C9 0° | 24.38